Computed reaction energies (gas phase, 298.15 K, ±0.6 kcal/mol)

| reaction | type | reaction enthalpy (kcal/mol) | Gibbs energy of reaction (kcal/mol) | log10 K |
| --- | --- | --- | --- | --- |
| tert-butylcyclopentane (CC(C)(C)C1CCCC1) + chlorine (ClCl) ⇌ CC(C)(C)C1CCC(Cl)C1 + hydrogen chloride (Cl) | chlorination of a saturated carbon | -32.7 | -31.7 | 23.2 |
| CC(C)C1CCC(N)C1 + chlorine (ClCl) ⇌ CC(CCl)C1CCC(N)C1 + hydrogen chloride (Cl) | chlorination of a saturated carbon | -29.1 | -28.6 | 21.0 |
| CC1CCC(C#N)C1 + water (O) ⇌ CC1CCC(C(N)=O)C1 | addition of water to the C≡N bond | -17.0 | -6.2 | 4.5 |